**Computed bonds broken and formed (gas phase, 298.15 K, bond dissociation enthalpies in kJ/mol, ±2 kJ/mol)**

OCc1ccc(F)cc1 + C (methane) -> CO (methanol) + Cc1ccc(F)cc1: ΔH 16.1 kJ/mol
  broken: O-C in OCc1ccc(F)cc1 337.3, C-H in C (methane) 438.0
  formed: O-C in CO (methanol) 384.1, C-H in Cc1ccc(F)cc1 375.1